Enthalpies of isomers, calculated (gas phase, 298.15 K)

C10H11NO2 (±0.2 kcal/mol):

isomer,relative enthalpy (kcal/mol)
NCOC(=O)/C=C\c1ccccc1,3.9
NCOC(=O)/C=C/c1ccccc1,0.0

C9H15N7O (±0.7 kcal/mol):

isomer,relative enthalpy (kcal/mol)
CN[C@H]1CCC[C@]1(/N=N/c1nccnn1)NO,30.6
NN[C@]1(/C=N/c2ccnnc2)NCOC[C@@H]1N,0.0

C8H8N4O4S2 (±0.8 kcal/mol):

isomer,relative enthalpy (kcal/mol)
CO[C@H]1O[C@@H](OC(=O)c2c[nH]nn2)S[C@]1(S)C#N,32.8
CSC(=O)c1n[nH]cc1NS(=O)(=O)c1cocn1,16.5
NS(=O)(=O)c1cccc2ncnc(S(N)(=O)=O)c12,0.0

C3H5ClF3N (±0.4 kcal/mol):

isomer,relative enthalpy (kcal/mol)
FC(F)(F)CNCCl,7.6
N[C@H](Cl)CC(F)(F)F,0.0